Conformers, calculated (gas phase, atoms numbered as in the SMILES, hydrogens last, ±0.1 kcal/mol)

**Nc1ccc([C@H](O)CC(=O)CCCl)cc1**

conformer: shape | ΔE (kcal/mol)
1: H16-N1-C2-C3 27°; C4-C5-C6-O7 -152°; C5-C6-O7-H21 177°; C5-C6-C8-C9 -177°; C6-C8-C9-O10 -11°; hydrogen bond O7-H···O10 2.07 Å | 0.00
2: H16-N1-C2-C3 156°; C4-C5-C6-O7 -158°; C5-C6-O7-H21 175°; C5-C6-C8-C9 -179°; C6-C8-C9-O10 -3°; hydrogen bond O7-H···O10 2.10 Å | 0.10
3: H16-N1-C2-C3 156°; C4-C5-C6-O7 -163°; C5-C6-O7-H21 175°; C5-C6-C8-C9 -179°; C6-C8-C9-O10 -4°; hydrogen bond O7-H···O10 2.10 Å | 0.11
4: H16-N1-C2-C3 27°; C4-C5-C6-O7 -153°; C5-C6-O7-H21 175°; C5-C6-C8-C9 180°; C6-C8-C9-O10 0°; hydrogen bond O7-H···O10 2.10 Å | 0.96
5: H16-N1-C2-C3 -156°; C4-C5-C6-O7 -148°; C5-C6-O7-H21 174°; C5-C6-C8-C9 -180°; C6-C8-C9-O10 0°; hydrogen bond O7-H···O10 2.11 Å | 1.18

**Nc1ccc([C@H](O)CC(=O)Cc2ccco2)cc1**

1: H19-N1-C2-C3 27°; C4-C5-C6-O7 -142°; C5-C6-O7-H24 54°; C5-C6-C8-C9 -66°; C6-C8-C9-O10 -40° | 0.00
2: H19-N1-C2-C3 -29°; C4-C5-C6-O7 41°; C5-C6-O7-H24 52°; C5-C6-C8-C9 -66°; C6-C8-C9-O10 -41° | 0.24
3: H19-N1-C2-C3 27°; C4-C5-C6-O7 22°; C5-C6-O7-H24 174°; C5-C6-C8-C9 -179°; C6-C8-C9-O10 -1°; hydrogen bond O7-H···O10 2.10 Å | 0.40
4: H19-N1-C2-C3 -27°; C4-C5-C6-O7 28°; C5-C6-O7-H24 -162°; C5-C6-C8-C9 -172°; C6-C8-C9-O10 -63°; hydrogen bond O7-H···O10 2.04 Å | 0.87
5: H19-N1-C2-C3 26°; C4-C5-C6-O7 17°; C5-C6-O7-H24 -88°; C5-C6-C8-C9 59°; C6-C8-C9-O10 66°; hydrogen bond O7-H···O10 2.02 Å | 0.97